Calculated vibrations (gas phase, harmonic)

**N#CC[C@@H]1C=C1C1CC1, C8H9N**

Vibrational wavenumbers, cm⁻¹: 52, 62, 120, 156, 184, 315, 365, 389, 473, 510, 558, 651, 714, 792, 837, 890, 891, 903, 940, 986, 1005, 1038, 1059, 1070, 1090, 1128, 1152, 1210, 1212, 1222, 1260, 1313, 1372, 1402, 1472, 1473, 1511, 1829, 2291, 3054, 3071, 3106, 3153, 3157, 3185, 3243, 3255, 3288
Zero-point energy: 385 kJ/mol
Entropy at 298.15 K (vibrations below 60 cm^-1 counted as 60): 393.1 J/(mol K)
Rotational constants (GHz): 2.149, 1.435, 0.950

**N#CC[C@@H]1C=C1c1ccccc1, C11H9N**

Vibrational wavenumbers, cm⁻¹: 42, 57, 81, 129, 154, 245, 350, 368, 388, 411, 429, 500, 522, 575, 625, 697, 708, 715, 782, 862, 896, 907, 943, 944, 994, 1011, 1014, 1020, 1036, 1047, 1072, 1102, 1174, 1180, 1198, 1224, 1260, 1313, 1321, 1356, 1399, 1473, 1482, 1526, 1625, 1646, 1804, 2292, 3056, 3081, 3108, 3182, 3187, 3194, 3203, 3211, 3285
Zero-point energy: 433 kJ/mol
Entropy at 298.15 K (vibrations below 60 cm^-1 counted as 60): 426.9 J/(mol K)
Rotational constants (GHz): 1.698, 0.625, 0.471

**N#Cc1ccc(C2=C[C@@H]2C2CCC2)cc1, C14H13N**

Vibrational wavenumbers, cm⁻¹: 32, 39, 46, 90, 113, 143, 172, 198, 245, 310, 358, 388, 408, 433, 477, 540, 553, 568, 603, 640, 657, 707, 755, 781, 790, 795, 853, 861, 891, 911, 936, 952, 979, 984, 992, 1009, 1038, 1039, 1079, 1090, 1124, 1155, 1184, 1200, 1203, 1218, 1239, 1253, 1256, 1260, 1272, 1287, 1308, 1329, 1333, 1421, 1436, 1481, 1490, 1517, 1537, 1600, 1653, 1797, 2278, 3042, 3044, 3049, 3055, 3068, 3107, 3114, 3130, 3192, 3194, 3211, 3212, 3278
Zero-point energy: 598 kJ/mol
Entropy at 298.15 K (vibrations below 60 cm^-1 counted as 60): 484.3 J/(mol K)
Rotational constants (GHz): 1.646, 0.253, 0.225